**Conformers (calculated, isolated molecules, atoms numbered as in the SMILES, hydrogens last, ±0.1 kcal/mol)**

**CSC1(C)CSC1**

conformer	shape	relative energy (kcal/mol)
1	C1-S2-C3-C4 180°	0.00
2	C1-S2-C3-C4 -61°	0.78

**NCc1ccc2c(Cl)c[nH]c2c1**

conformer	shape	relative energy (kcal/mol)
1	H13-N1-C2-C3 -68°; N1-C2-C3-C4 154°	0.00
2	H13-N1-C2-C3 -56°; N1-C2-C3-C4 -77°	0.22

**CO[C@H]1CCCC[C@H]1NC#Cc1n[nH]c2ccccc12**

conformer	shape	relative energy (kcal/mol)
1	C1-O2-C3-C4 76°; C7-C8-N9-C10 -61°; O2 on C3 axial; N9 on C8 equatorial	0.00
2	C1-O2-C3-C4 79°; C7-C8-N9-C10 -169°; O2 on C3 axial; N9 on C8 equatorial	0.03
3	C1-O2-C3-C4 82°; C7-C8-N9-C10 50°; O2 on C3 axial; N9 on C8 equatorial	2.39
4	C1-O2-C3-C4 152°; C7-C8-N9-C10 -60°; O2 on C3 axial; N9 on C8 equatorial	3.63
5	C1-O2-C3-C4 65°; C7-C8-N9-C10 -61°	6.24

**CO[C@H]1CCCC[C@@H]1NC#Cc1n[nH]c2ccccc12**

conformer	shape	relative energy (kcal/mol)
1	C1-O2-C3-C4 82°; C7-C8-N9-C10 -61°; O2 on C3 equatorial; N9 on C8 equatorial	0.00
2	C1-O2-C3-C4 75°; C7-C8-N9-C10 62°; O2 on C3 equatorial; N9 on C8 equatorial	0.14
3	C1-O2-C3-C4 -61°; C7-C8-N9-C10 70°; O2 on C3 equatorial; N9 on C8 equatorial	1.92
4	C1-O2-C3-C4 89°; C7-C8-N9-C10 -65°; O2 on C3 equatorial; N9 on C8 equatorial	3.02
5	C1-O2-C3-C4 -58°; C7-C8-N9-C10 9°; O2 on C3 equatorial; N9 on C8 equatorial	4.29